Conformers of O=C[C@@H](/C=C\CF)C1CCC1 (calculated, isolated molecules, atoms numbered as in the SMILES, hydrogens last, ±0.004 eV):

| conformer | shape | energy above the lowest (eV) |
| --- | --- | --- |
| 1 | O1-C2-C3-C4 -114°; C2-C3-C4-C5 -113°; C4-C5-C6-F7 106°; C2-C3-C8-C9 173° | 0.000 |
| 2 | O1-C2-C3-C4 137°; C2-C3-C4-C5 -138°; C4-C5-C6-F7 131°; C2-C3-C8-C9 65° | 0.003 |
| 3 | O1-C2-C3-C4 -114°; C2-C3-C4-C5 -93°; C4-C5-C6-F7 26°; C2-C3-C8-C9 172° | 0.007 |
| 4 | O1-C2-C3-C4 -8°; C2-C3-C4-C5 -146°; C4-C5-C6-F7 -122°; C2-C3-C8-C9 -74° | 0.010 |
| 5 | O1-C2-C3-C4 -115°; C2-C3-C4-C5 -92°; C4-C5-C6-F7 25°; C2-C3-C8-C9 72° | 0.038 |